## Conformers (computed, isolated molecules, atoms numbered as in the SMILES, hydrogens last, ±0.1 kcal/mol)

### C#CC/N=C\CC(=O)OC

conformer: shape | ΔE (kcal/mol)
1: C2-C3-N4-C5 72°; N4-C5-C6-C7 172°; C5-C6-C7-O8 0°; C6-C7-O9-C10 180° | 0.00
2: C2-C3-N4-C5 -74°; N4-C5-C6-C7 179°; C5-C6-C7-O8 8°; C6-C7-O9-C10 -179° | 0.02
3: C2-C3-N4-C5 80°; N4-C5-C6-C7 92°; C5-C6-C7-O8 -95°; C6-C7-O9-C10 -176° | 0.27
4: C2-C3-N4-C5 76°; N4-C5-C6-C7 102°; C5-C6-C7-O8 97°; C6-C7-O9-C10 178° | 0.41
5: C2-C3-N4-C5 -62°; N4-C5-C6-C7 106°; C5-C6-C7-O8 -156°; C6-C7-O9-C10 179° | 0.70

19
C#CC/N=C\CC(=O)OC conformer 1, 0.00 kcal/mol
C 3.0985 1.3739 -1.2786
C 2.9484 0.4784 -0.4862
C 2.7530 -0.5925 0.4927
N 1.9437 -0.1646 1.6385
C 0.6985 0.0115 1.4492
C -0.0477 -0.1593 0.1556
C -1.5404 -0.0482 0.3255
O -2.1172 0.1584 1.3616
O -2.1615 -0.2131 -0.8508
C -3.5905 -0.1232 -0.7845
H 3.2431 2.1622 -1.9747
H 2.3061 -1.4573 -0.0072
H 3.7235 -0.9041 0.8718
H 0.1073 0.3243 2.3037
H 0.2771 0.5880 -0.5717
H 0.1704 -1.1245 -0.3063
H -3.9370 -0.2594 -1.8018
H -3.8890 0.8487 -0.4016
H -3.9864 -0.8992 -0.1351

19
C#CC/N=C\CC(=O)OC conformer 2, 0.02 kcal/mol
C 3.5636 -0.2092 0.0099
C 2.8910 0.7903 -0.0145
C 2.0589 1.9951 -0.0254
N 1.1129 2.0286 1.0952
C 0.1032 1.2579 1.0339
C -0.2220 0.2958 -0.0755
C -1.4828 -0.4869 0.1832
O -2.2575 -0.2934 1.0837
O -1.6432 -1.4422 -0.7432
C -2.8319 -2.2274 -0.5852
H 4.1643 -1.0841 0.0352
H 1.5408 2.0624 -0.9870
H 2.7023 2.8679 0.0585
H -0.5967 1.2892 1.8626
H -0.3530 0.8280 -1.0216
H 0.6016 -0.4001 -0.2417
H -2.8131 -2.9475 -1.3945
H -2.8256 -2.7296 0.3782
H -3.7127 -1.5948 -0.6519

19
C#CC/N=C\CC(=O)OC conformer 3, 0.27 kcal/mol
C -2.0609 -2.0952 -2.6867
C -0.9831 -1.9184 -2.1778
C 0.3196 -1.6697 -1.5599
N 0.8148 -0.3222 -1.8803
C 0.3475 0.6556 -1.2197
C -0.6916 0.6130 -0.1176
C 0.0089 0.4959 1.2137
O 0.2192 -0.5389 1.7923
O 0.4172 1.6944 1.6540
C 1.1634 1.6538 2.8778
H -3.0049 -2.2604 -3.1431
H 1.0412 -2.3809 -1.9550
H 0.2511 -1.8304 -0.4816
H 0.7461 1.6379 -1.4589
H -1.2655 1.5366 -0.1421
H -1.3578 -0.2360 -0.2347
H 1.4376 2.6814 3.0841
H 0.5497 1.2498 3.6780
H 2.0476 1.0338 2.7576

19
C#CC/N=C\CC(=O)OC conformer 4, 0.41 kcal/mol
C -0.8009 -2.7849 2.3511
C -1.1699 -2.0965 1.4335
C -1.6075 -1.2367 0.3336
N -1.9057 0.1282 0.7900
C -0.9312 0.9024 1.0382
C 0.5502 0.6089 0.9394
C 1.0976 1.2268 -0.3239
O 1.6497 2.2927 -0.3955
O 0.8531 0.4391 -1.3845
C 1.2976 0.9755 -2.6373
H -0.4850 -3.3961 3.1593
H -2.5227 -1.6433 -0.0909
H -0.8497 -1.2341 -0.4526
H -1.1835 1.9118 1.3537
H 1.0585 1.0787 1.7775
H 0.7449 -0.4597 0.9468
H 2.3746 1.1175 -2.6234
H 1.0167 0.2412 -3.3829
H 0.8131 1.9284 -2.8317

### C#CC/N=C/CC(C)=O

1: C2-C3-N4-C5 -116°; N4-C5-C6-C7 -103°; C5-C6-C7-C8 83° | 0.00
2: C2-C3-N4-C5 -120°; N4-C5-C6-C7 124°; C5-C6-C7-C8 -172° | 0.01
3: C2-C3-N4-C5 120°; N4-C5-C6-C7 129°; C5-C6-C7-C8 -168° | 0.26
4: C2-C3-N4-C5 115°; N4-C5-C6-C7 -106°; C5-C6-C7-C8 88° | 0.32

18
C#CC/N=C/CC(C)=O conformer 1, 0.00 kcal/mol
C 3.2458 -0.3173 1.5014
C 2.1957 -0.9069 1.4949
C 0.9073 -1.5995 1.4866
N 0.1701 -1.2779 0.2684
C -0.9197 -0.6478 0.4208
C -1.7302 -0.2114 -0.7623
C -1.5096 1.2835 -0.9651
C -0.2778 1.6666 -1.7362
O -2.2738 2.0950 -0.4949
H 4.1751 0.1951 1.5068
H 1.0818 -2.6753 1.5001
H 0.3471 -1.3347 2.3906
H -1.2901 -0.3547 1.4091
H -1.3960 -0.7700 -1.6344
H -2.7902 -0.3738 -0.5786
H -0.1239 2.7395 -1.6882
H 0.5881 1.1326 -1.3439
H -0.3996 1.3572 -2.7752

18
C#CC/N=C/CC(C)=O conformer 2, 0.01 kcal/mol
C 0.5695 3.3529 -3.0806
C 0.6047 2.1945 -2.7528
C 0.6640 0.7897 -2.3495
N -0.1778 0.5498 -1.1817
C 0.4157 0.1199 -0.1472
C -0.3511 -0.1711 1.1001
C -0.1505 -1.5936 1.5894
C -1.0352 -2.0311 2.7257
O 0.6740 -2.3269 1.0911
H 0.5334 4.3731 -3.3708
H 1.7075 0.5063 -2.1715
H 0.2845 0.1728 -3.1644
H 1.4929 -0.0642 -0.1259
H -0.0273 0.4959 1.9060
H -1.4110 0.0223 0.9346
H -0.7308 -3.0123 3.0748
H -2.0694 -2.0684 2.3814
H -0.9930 -1.3096 3.5413

18
C#CC/N=C/CC(C)=O conformer 3, 0.26 kcal/mol
C -2.1854 3.5077 0.9805
C -1.9084 2.7761 0.0652
C -1.5875 1.8746 -1.0406
N -0.3028 1.2179 -0.8188
C -0.3285 -0.0487 -0.7620
C 0.9313 -0.8215 -0.5509
C 0.8242 -1.8270 0.5810
C 2.1191 -2.4417 1.0389
O -0.2413 -2.1174 1.0758
H -2.4252 4.1516 1.7894
H -1.5089 2.4582 -1.9584
H -2.4023 1.1529 -1.1678
H -1.2552 -0.6209 -0.8524
H 1.7599 -0.1361 -0.3750
H 1.1765 -1.3909 -1.4540
H 2.6912 -2.8051 0.1855
H 2.7229 -1.6780 1.5306
H 1.9203 -3.2517 1.7330

18
C#CC/N=C/CC(C)=O conformer 4, 0.32 kcal/mol
C 2.1815 -3.1330 2.0724
C 1.2857 -2.6632 1.4192
C 0.2061 -2.0974 0.6110
N 0.2484 -0.6378 0.6413
C 0.4945 -0.0649 -0.4628
C 0.5300 1.4302 -0.5712
C -0.7297 1.8824 -1.2983
C -1.9327 2.1421 -0.4354
O -0.7502 1.9820 -2.5039
H 2.9669 -3.5446 2.6558
H 0.2725 -2.4900 -0.4099
H -0.7499 -2.4119 1.0300
H 0.6552 -0.6272 -1.3889
H 0.5760 1.8501 0.4313
H 1.3893 1.7414 -1.1623
H -2.8191 2.2575 -1.0503
H -2.0599 1.3308 0.2817
H -1.7646 3.0536 0.1402

### C#CC/N=C\CC(C)=O

1: C2-C3-N4-C5 76°; N4-C5-C6-C7 -131°; C5-C6-C7-C8 100° | 0.00
2: C2-C3-N4-C5 76°; N4-C5-C6-C7 -176°; C5-C6-C7-C8 161° | 0.16
3: C2-C3-N4-C5 68°; N4-C5-C6-C7 -119°; C5-C6-C7-C8 152° | 0.28
4: C2-C3-N4-C5 65°; N4-C5-C6-C7 -100°; C5-C6-C7-C8 -21° | 0.46
5: C2-C3-N4-C5 72°; N4-C5-C6-C7 119°; C5-C6-C7-C8 -88° | 0.66

18
C#CC/N=C\CC(C)=O conformer 1, 0.00 kcal/mol
C 0.2647 1.9626 -1.8452
C -0.2029 0.8582 -1.9627
C -0.7646 -0.4859 -2.0994
N 0.0824 -1.5150 -1.4851
C 0.0862 -1.6202 -0.2194
C -0.6529 -0.7933 0.8056
C 0.3438 -0.3626 1.8739
C 0.8887 1.0328 1.7681
O 0.6968 -1.1442 2.7268
H 0.6778 2.9366 -1.7557
H -0.8492 -0.7243 -3.1573
H -1.7745 -0.4996 -1.6817
H 0.7089 -2.4074 0.2005
H -1.3875 -1.4345 1.2950
H -1.1466 0.0650 0.3579
H 0.0753 1.7530 1.8631
H 1.3204 1.1758 0.7767
H 1.6332 1.2031 2.5389

18
C#CC/N=C\CC(C)=O conformer 2, 0.16 kcal/mol
C 1.0286 -0.4501 -2.9993
C 0.7083 0.5522 -2.4119
C 0.3073 1.7628 -1.6923
N -1.0489 1.6651 -1.1422
C -1.2087 0.9502 -0.1021
C -0.1506 0.1605 0.6188
C -0.6962 -0.6677 1.7667
C 0.1769 -1.8012 2.2319
O -1.7643 -0.4222 2.2786
H 1.3083 -1.3260 -3.5295
H 1.0417 1.9699 -0.9080
H 0.3249 2.6028 -2.3832
H -2.2101 0.8941 0.3122
H 0.5964 0.8380 1.0488
H 0.3987 -0.4778 -0.0762
H 0.2029 -2.5698 1.4582
H 1.2011 -1.4583 2.3786
H -0.2165 -2.2225 3.1512

18
C#CC/N=C\CC(C)=O conformer 3, 0.28 kcal/mol
C 1.9783 -1.1102 -1.2160
C 0.8537 -1.0099 -1.6384
C -0.5254 -0.9023 -2.1175
N -1.5072 -1.3509 -1.1216
C -1.6542 -0.6602 -0.0648
C -0.9313 0.5951 0.3338
C -0.1499 0.4037 1.6292
C 1.0654 1.2725 1.7967
O -0.5089 -0.3866 2.4705
H 2.9725 -1.2187 -0.8596
H -0.6422 -1.5320 -2.9963
H -0.7236 0.1258 -2.4305
H -2.3767 -1.0304 0.6556
H -1.6704 1.3758 0.5410
H -0.2697 0.9696 -0.4427
H 0.8050 2.3181 1.6303
H 1.8020 0.9987 1.0404
H 1.4825 1.1418 2.7900

18
C#CC/N=C\CC(C)=O conformer 4, 0.46 kcal/mol
C 1.4891 -1.8509 -0.7443
C 0.3844 -1.9489 -0.2732
C -0.9556 -2.0185 0.3094
N -1.1939 -0.9663 1.3062
C -1.1939 0.2437 0.9140
C -0.9732 0.7805 -0.4721
C 0.4379 1.3071 -0.7479
C 1.2808 1.6997 0.4329
O 0.8215 1.4232 -1.8870
H 2.4559 -1.7643 -1.1750
H -1.7013 -1.9699 -0.4884
H -1.0804 -2.9759 0.8094
H -1.3704 0.9835 1.6922
H -1.1973 0.0540 -1.2496
H -1.6385 1.6361 -0.6178
H 1.4695 0.8202 1.0495
H 0.7472 2.4222 1.0525
H 2.2183 2.1246 0.0894

### C#CC/N=C\CC(N)=O

1: C2-C3-N4-C5 77°; N4-C5-C6-C7 -124°; C5-C6-C7-N8 82°; C6-C7-N8-H16 -8° | 0.00
2: C2-C3-N4-C5 65°; N4-C5-C6-C7 155°; C5-C6-C7-N8 -140°; C6-C7-N8-H16 -2° | 1.59
3: C2-C3-N4-C5 77°; N4-C5-C6-C7 95°; C5-C6-C7-N8 -22°; C6-C7-N8-H16 11° | 1.93

17
C#CC/N=C\CC(N)=O conformer 1, 0.00 kcal/mol
C -2.3099 -0.6622 -1.1603
C -1.4507 0.1487 -1.4021
C -0.4106 1.1359 -1.6988
N 0.0238 1.8678 -0.5037
C 0.8050 1.2848 0.3122
C 1.3527 -0.1186 0.2662
C 0.9854 -0.8306 1.5612
N -0.2737 -1.3355 1.5814
O 1.7556 -0.9145 2.4959
H -3.0829 -1.3658 -0.9709
H -0.8155 1.8643 -2.3978
H 0.4254 0.6380 -2.1961
H 1.1125 1.8664 1.1788
H 2.4400 -0.0773 0.2329
H 0.9814 -0.6745 -0.5918
H -0.9219 -1.1256 0.8423
H -0.6166 -1.7014 2.4509

17
C#CC/N=C\CC(N)=O conformer 2, 1.59 kcal/mol
C -2.7428 1.5108 -0.2477
C -2.3838 0.3640 -0.3389
C -1.9238 -1.0197 -0.4714
N -0.8303 -1.1746 -1.4367
C 0.2828 -0.6167 -1.1818
C 0.6408 0.2190 0.0185
C 2.1354 0.1864 0.2731
N 2.5003 0.1067 1.5787
O 2.9456 0.2380 -0.6301
H -3.0709 2.5177 -0.1738
H -2.7526 -1.6353 -0.8124
H -1.6272 -1.3977 0.5115
H 1.0785 -0.7379 -1.9105
H 0.0692 -0.0730 0.8990
H 0.3746 1.2572 -0.1972
H 1.8262 0.1083 2.3179
H 3.4779 0.1468 1.8019

17
C#CC/N=C\CC(N)=O conformer 3, 1.93 kcal/mol
C -2.6676 0.6570 -1.8964
C -2.2122 0.1724 -0.8922
C -1.6359 -0.4264 0.3113
N -0.6820 -1.4971 -0.0160
C 0.4766 -1.1589 -0.4222
C 1.0369 0.2242 -0.5884
C 1.8448 0.7345 0.6033
N 1.5985 0.1296 1.7948
O 2.6203 1.6593 0.4849
H -3.0789 1.0812 -2.7786
H -2.4331 -0.8728 0.9013
H -1.1761 0.3561 0.9212
H 1.1519 -1.9815 -0.6498
H 1.7103 0.2551 -1.4424
H 0.2502 0.9548 -0.7741
H 1.0532 -0.7096 1.8579
H 2.1431 0.4223 2.5855

### C#CC/N=C/CC1CC1

1: C2-C3-N4-C5 117°; N4-C5-C6-C7 120°; C5-C6-C7-C8 150° | 0.00
2: C2-C3-N4-C5 117°; N4-C5-C6-C7 -122°; C5-C6-C7-C8 -81° | 0.02
3: C2-C3-N4-C5 117°; N4-C5-C6-C7 116°; C5-C6-C7-C8 -77° | 0.10
4: C2-C3-N4-C5 -118°; N4-C5-C6-C7 119°; C5-C6-C7-C8 -79° | 0.15
5: C2-C3-N4-C5 117°; N4-C5-C6-C7 -4°; C5-C6-C7-C8 -159° | 0.46

### C#CC/N=C/CC=O

1: C2-C3-N4-C5 118°; N4-C5-C6-C7 -126°; C5-C6-C7-O8 -2° | 0.00
2: C2-C3-N4-C5 -120°; N4-C5-C6-C7 -130°; C5-C6-C7-O8 -3° | 0.29
3: C2-C3-N4-C5 -117°; N4-C5-C6-C7 -7°; C5-C6-C7-O8 128° | 0.42
4: C2-C3-N4-C5 114°; N4-C5-C6-C7 96°; C5-C6-C7-O8 118° | 0.60
5: C2-C3-N4-C5 -118°; N4-C5-C6-C7 99°; C5-C6-C7-O8 113° | 0.69

15
C#CC/N=C/CC=O conformer 1, 0.00 kcal/mol
C -1.1225 -1.7887 -3.1799
C -1.1960 -0.9419 -2.3268
C -1.2749 0.0984 -1.3017
N -0.6575 -0.3528 -0.0581
C 0.3514 0.3068 0.3335
C 1.0610 -0.0693 1.5923
C 1.1933 1.0778 2.5588
O 0.7986 2.1963 2.3389
H -1.0604 -2.5381 -3.9286
H -0.8142 1.0174 -1.6808
H -2.3237 0.3098 -1.0935
H 0.7392 1.1661 -0.2205
H 0.5411 -0.8941 2.0817
H 2.0738 -0.4231 1.3709
H 1.6908 0.8353 3.5137

15
C#CC/N=C/CC=O conformer 2, 0.29 kcal/mol
C -2.4112 -1.2396 -2.4238
C -1.4946 -0.5067 -2.1551
C -0.3932 0.3955 -1.8219
N 0.4521 -0.1826 -0.7818
C 0.5580 0.4884 0.2884
C 1.4106 -0.0069 1.4101
C 0.7012 -0.0068 2.7384
O -0.4194 0.4055 2.9085
H -3.2164 -1.8896 -2.6592
H 0.2237 0.5400 -2.7093
H -0.7984 1.3707 -1.5292
H 0.0354 1.4371 0.4385
H 2.3005 0.6219 1.5238
H 1.7670 -1.0142 1.1900
H 1.2847 -0.4127 3.5828

15
C#CC/N=C/CC=O conformer 3, 0.42 kcal/mol
C 2.0204 0.9877 2.6849
C 1.8855 0.3994 1.6430
C 1.7112 -0.3264 0.3852
N 0.4726 0.0756 -0.2715
C -0.4073 -0.8248 -0.4178
C -1.7125 -0.5207 -1.0853
C -1.8846 0.9519 -1.3644
O -2.1770 1.3875 -2.4503
H 2.1414 1.5118 3.6001
H 2.5373 -0.0822 -0.2827
H 1.7408 -1.4046 0.5807
H -0.2491 -1.8523 -0.0708
H -1.8052 -1.0762 -2.0191
H -2.5275 -0.8467 -0.4309
H -1.7458 1.6199 -0.5011

15
C#CC/N=C/CC=O conformer 4, 0.60 kcal/mol
C -3.1906 -0.0532 -1.2574
C -2.2088 -0.6983 -0.9929
C -1.0144 -1.4689 -0.6501
N 0.1720 -0.6179 -0.6914
C 0.7548 -0.4167 0.4165
C 1.9497 0.4843 0.5052
C 1.5053 1.8657 0.9345
O 1.8564 2.3992 1.9563
H -4.0559 0.5123 -1.4976
H -1.1516 -1.9341 0.3326
H -0.8805 -2.2626 -1.3847
H 0.3852 -0.8493 1.3525
H 2.6778 0.1146 1.2239
H 2.3932 0.5604 -0.4878
H 0.8074 2.3643 0.2404